**Isomers, calculated (isolated molecules, 298.15 K)**

**C4H9BO4S (±1.9 kJ/mol)**

isomer: ΔH relative to the lowest isomer listed (kJ/mol)
CSC[C@@H](B(O)O)C(=O)O: 0.0
CS(=O)(=O)C/C=C\B(O)O: 123.3
C/C(=C/B(O)O)S(C)(=O)=O: 123.7
COCOC(=S)CB(O)O: 127.1
C[S@@](=O)C[C@@H](C=O)B(O)O: 143.0
C=CS(=O)(=O)CCB(O)O: 153.9
C[S@@](=O)[C@@H](O)/C=C\B(O)O: 177.1
C[S@@](=O)/C=C\OCB(O)O: 225.9
CC(=O)OBCS(C)(=O)=O: 257.4
CS(=O)(=O)BCCC(=O)O: 405.2

**C14H17N3O3S2 (±1.3 kJ/mol)**

O=C(N[C@@]12OCCC[C@@H]1CSCS2)c1cnccc1/C=N/O: 0.0
O=C(N[C@@]12OCCC[C@@H]1CSCS2)c1cnccc1/C=N\O: 1.4
O=C(N[C@@]12OCCC[C@H]1CSCS2)c1cnccc1/C=N/O: 3.9
O=C(N[C@@]12OCCC[C@H]1CSCS2)c1cnccc1/C=N\O: 15.0

**C10H13N3O2 (±1 kJ/mol)**

NCCC(=O)O/N=C/c1ccc(N)cc1: 0.0
NCCC(=O)O/N=C\c1ccc(N)cc1: 8.7

**C10H14N4O (±3 kJ/mol)**

C[C@@H]1Cc2cnc(N)nc2C[C@H]1C(N)=O: 0.0
O=C(Nc1ccnnc1)N1CCCCC1: 197.4
O=C(NC1CCCCC1)c1ccnnn1: 253.0